Heats of reaction (computed, gas phase, 298.15 K, machine-learned potential, ±1 kcal/mol)

reaction: reaction enthalpy (kcal/mol); Gibbs energy of reaction (kcal/mol)
CS(=O)(=O)c1cnc(Cc2ccccc2)nc1 + nitric acid, O[N+](=O)[O-] = CS(=O)(=O)c1cnc(Cc2ccccc2)nc1[N+](=O)[O-] + water, O: -22.6; -20.8
CS(=O)(=O)c1cnc(Cc2ccccc2)nc1 + methane, C = toluene, Cc1ccccc1 + Cc1ncc(S(C)(=O)=O)cn1: 2.5; -1.6
CS(=O)(=O)c1cnc(Cc2ccccc2)nc1 + chlorine, ClCl = CS(=O)(=O)c1cnc(Cc2ccccc2Cl)nc1 + hydrogen chloride, Cl: -29.5; -28.6
CS(=O)(=O)c1cnc(Cc2ccccc2)nc1 + chlorine, ClCl = CS(=O)(=O)c1cnc(Cc2ccc(Cl)cc2)nc1 + hydrogen chloride, Cl: -29.4; -28.7
CS(=O)(=O)c1cnc(Cc2ccccc2)nc1 + chlorine, ClCl = CS(=O)(=O)c1cnc(C(Cl)c2ccccc2)nc1 + hydrogen chloride, Cl: -25.8; -25.1
CS(=O)(=O)c1cnc(Cc2ccccc2)nc1 + nitric acid, O[N+](=O)[O-] = CS(=O)(=O)c1cnc(Cc2ccc([N+](=O)[O-])cc2)nc1 + water, O: -30.5; -28.9
CS(=O)(=O)c1cnc(Cc2ccccc2)nc1 + chlorine, ClCl = O=S(=O)(CCl)c1cnc(Cc2ccccc2)nc1 + hydrogen chloride, Cl: -23.0; -22.1